Electron affinities of radicals, computed (gas phase, 298.15 K, ±0.02 eV)

| radical | anion | electron affinity (eV) |
| --- | --- | --- |
| CSC1COC(C[NH])C1 | CSC1COC(C[NH-])C1 | 1.090 |
| C=CCCCCO[O] | C=CCCCCO[O-] | 1.438 |
| N#C[CH]NC(=O)NCN | N#C[CH-]NC(=O)NCN | 1.783 |
| C=C=C[S] | C=C=C[S-] | 2.180 |
| CS[CH]C(=O)CC(C)=O | CS[CH-]C(=O)CC(C)=O | 2.182 |
| [CH2]C(=O)CC(=O)CSC | [CH2-]C(=O)CC(=O)CSC | 2.385 |
| CSc1ncccc1[S] | CSc1ncccc1[S-] | 2.648 |
| [O]Cc1cnn[nH]1 | [O-]Cc1cnn[nH]1 | 2.849 |
| CCCC=CC([NH])=O | CCCC=CC([NH-])=O | 2.869 |
| CSCC(=O)[CH]C(C)=O | CSCC(=O)[CH-]C(C)=O | 2.927 |
| N#CCNC(=O)[N]CN | N#CCNC(=O)[N-]CN | 3.096 |
| N#CC[N]C(=O)NCN | N#CC[N-]C(=O)NCN | 3.212 |
| OCC1=CN=N[N]1 | OCc1cnn[n-]1 | 3.659 |